**Bond dissociation enthalpies of CC(=O)CC=CC=CN (computed, gas phase, 298.15 K, ±0.02 eV)**

| bond | radicals formed | bond dissociation enthalpy (eV) |
| --- | --- | --- |
| C-C | [CH]=CCC(C)=O + [CH]=CN | 5.150 |
| C-H | CC(=O)C[C]=CC=CN + [H] | 4.779 |
| C-H | CC(=O)CC=CC=[C]N + [H] | 4.678 |
| C-H | CC(=O)CC=C[C]=CN + [H] | 4.584 |
| C-N | [CH]=CC=CCC(C)=O + [NH2] | 4.505 |
| C-H | CC(=O)CC=[C]C=CN + [H] | 4.245 |
| C-H | [CH2]C(=O)CC=CC=CN + [H] | 4.182 |
| C-C | [CH2]C(C)=O + [CH]=CC=CN | 4.173 |
| C-C | [CH3] + NC=CC=CC[C]=O | 3.668 |
| N-H | CC(=O)CC=CC=C[NH] + [H] | 3.581 |
| C-H | CC(=O)[CH]C=CC=CN + [H] | 3.217 |
| C-C | C[C]=O + [CH2]C=CC=CN | 2.708 |